Calculated bond strengths (gas phase, 298.15 K, ±0.02 eV)

COc1ccc(C#N)[nH]1:

bond  radicals formed              bond dissociation enthalpy (eV)
C-C   COc1cc[c][nH]1 + [C]#N       6.193
C-H   COc1[c]cc(C#N)[nH]1 + [H]    5.236
C-H   COc1c[c]c(C#N)[nH]1 + [H]    5.217
C-O   C[O] + N#Cc1cc[c][nH]1       4.704
C-H   [CH2]Oc1ccc(C#N)[nH]1 + [H]  4.300
N-H   COC1=CC=C(C#N)[N]1 + [H]     3.564
C-O   [CH3] + N#Cc1ccc([O])[nH]1   2.155

COc1ccc(C(C)(C)C)[nH]1:

bond  radicals formed                   bond dissociation enthalpy (eV)
C-H   COc1[c]cc(C(C)(C)C)[nH]1 + [H]    5.203
C-H   COc1c[c]c(C(C)(C)C)[nH]1 + [H]    5.148
C-C   COc1cc[c][nH]1 + C[C](C)C         4.671
C-O   C[O] + CC(C)(C)c1cc[c][nH]1       4.636
C-H   [CH2]C(C)(C)c1ccc(OC)[nH]1 + [H]  4.417
C-H   [CH2]Oc1ccc(C(C)(C)C)[nH]1 + [H]  4.258
N-H   COC1=CC=C(C(C)(C)C)[N]1 + [H]     3.388
C-C   COc1ccc([C](C)C)[nH]1 + [CH3]     3.187
C-O   [CH3] + CC(C)(C)c1ccc([O])[nH]1   1.940

COc1ccc(C(C)C)[nH]1:

bond  radicals formed                bond dissociation enthalpy (eV)
C-H   COc1[c]cc(C(C)C)[nH]1 + [H]    5.203
C-H   COc1c[c]c(C(C)C)[nH]1 + [H]    5.162
C-C   COc1cc[c][nH]1 + C[CH]C        4.713
C-O   C[O] + CC(C)c1cc[c][nH]1       4.627
C-H   [CH2]C(C)c1ccc(OC)[nH]1 + [H]  4.393
C-H   [CH2]Oc1ccc(C(C)C)[nH]1 + [H]  4.257
C-H   COc1ccc([C](C)C)[nH]1 + [H]    3.598
N-H   COC1=CC=C(C(C)C)[N]1 + [H]     3.382
C-C   C[CH]c1ccc(OC)[nH]1 + [CH3]    3.176
C-O   [CH3] + CC(C)c1ccc([O])[nH]1   1.928

COc1ccc(C)[nH]1:

bond  radicals formed            bond dissociation enthalpy (eV)
C-H   COc1[c]cc(C)[nH]1 + [H]    5.206
C-H   COc1c[c]c(C)[nH]1 + [H]    5.164
C-C   COc1cc[c][nH]1 + [CH3]     4.823
C-O   C[O] + Cc1cc[c][nH]1       4.634
C-H   [CH2]Oc1ccc(C)[nH]1 + [H]  4.257
C-H   [CH2]c1ccc(OC)[nH]1 + [H]  3.712
N-H   COC1=CC=C(C)[N]1 + [H]     3.392
C-O   [CH3] + Cc1ccc([O])[nH]1   1.925

COc1ccc(C2CC2)[nH]1:

bond  radicals formed                bond dissociation enthalpy (eV)
C-C   COc1cc[c][nH]1 + [CH]1CC1      5.218
C-H   COc1[c]cc(C2CC2)[nH]1 + [H]    5.201
C-H   COc1c[c]c(C2CC2)[nH]1 + [H]    5.165
C-H   COc1ccc(C2[CH]C2)[nH]1 + [H]   4.720
C-O   C[O] + [c]1ccc(C2CC2)[nH]1     4.633
C-H   [CH2]Oc1ccc(C2CC2)[nH]1 + [H]  4.258
C-H   COc1ccc([C]2CC2)[nH]1 + [H]    4.114
N-H   COC1=CC=C(C2CC2)[N]1 + [H]     3.278
C-O   [CH3] + [O]c1ccc(C2CC2)[nH]1   1.915

COc1ccc(C=O)[nH]1:

bond  radicals formed              bond dissociation enthalpy (eV)
C-H   COc1[c]cc(C=O)[nH]1 + [H]    5.206
C-H   COc1c[c]c(C=O)[nH]1 + [H]    5.182
C-C   COc1cc[c][nH]1 + [CH]=O      4.899
C-O   C[O] + O=Cc1cc[c][nH]1       4.706
C-H   [CH2]Oc1ccc(C=O)[nH]1 + [H]  4.295
C-H   COc1ccc([C]=O)[nH]1 + [H]    3.990
N-H   COC1=CC=C(C=O)[N]1 + [H]     3.702
C-O   [CH3] + [O]c1ccc(C=O)[nH]1   2.163